Computed acidities of NCCSCS (isolated molecules, 298.15 K, machine-learned potential, ±0.018 eV)

ion formed,atom,deprotonation enthalpy (eV)
NCCSC[S-],S,14.910